Calculated binding of pairs of molecules (gas phase, best geometry found, against the relaxed molecules far apart, ±0.1 kcal/mol)

pair,interaction energy (kcal/mol),closest contact
OCCO with O=CC=O,-6.8,H···O 1.96 Å
C with OO,-1.5,H···H 2.20 Å
CS(=O)(=O)CBr with c1cnc[nH]1,-8.6,O···H 2.40 Å
c1ccoc1 with c1ccoc1,-2.8,H···O 2.72 Å